Enthalpies of isomers, calculated (isolated molecules, 298.15 K, ±1 kJ/mol)

C7H13N3:

| isomer | relative enthalpy (kJ/mol) |
| --- | --- |
| C1N[C@H]2CC[C@@H]3CN[C@@]32N1 | 0.0 |
| C1N[C@H]2CC[C@H]3CN[C@]32N1 | 48.9 |
| C1N[C@H]2CC[C@H]3CN[C@@]32N1 | 106.0 |
| C1N[C@H]2CC[C@@H]3CN[C@]32N1 | 331.3 |

C5H9NO2S:

| isomer | relative enthalpy (kJ/mol) |
| --- | --- |
| COC(=O)C/N=C/CS | 0.0 |
| COC(=O)C/N=C\CS | 8.5 |

C12H17BrClN3O2S:

| isomer | relative enthalpy (kJ/mol) |
| --- | --- |
| NC1(N)C[C@H](Br)C[C@@H]([C@@H](Cl)Oc2cccnc2)SCO1 | 0.0 |
| NC1(N)C[C@H](Br)C[C@H]([C@H](Cl)Oc2cccnc2)SCO1 | 3.9 |
| NC1(N)C[C@H](Br)C[C@@H]([C@H](Cl)Oc2cccnc2)SCO1 | 7.0 |
| NC1(N)C[C@H](Br)C[C@H]([C@@H](Cl)Oc2cccnc2)SCO1 | 18.3 |

C12H20O:

| isomer | relative enthalpy (kJ/mol) |
| --- | --- |
| CC(=O)[C@@H]1CC[C@@H](C2CCC2)CC1 | 0.0 |
| CC(=O)[C@@H]1CC[C@H](C2CCC2)CC1 | 7.3 |

C13H23N3O3S2:

| isomer | relative enthalpy (kJ/mol) |
| --- | --- |
| C[C@](CNC[C@@H]1CCCSC1)(CS(C)(=O)=O)c1ncno1 | 0.0 |
| C[C@](CNC[C@H]1CCCSC1)(CS(C)(=O)=O)c1ncno1 | 10.6 |

C14H12O3:

| isomer | relative enthalpy (kJ/mol) |
| --- | --- |
| COC(=O)/C=C/c1cccc(-c2ccco2)c1 | 0.0 |
| COC(=O)/C=C\c1cccc(-c2ccco2)c1 | 19.1 |